Conformers of CO[C@H](O[C@H]1CC[C@H]2OCCCC[C@@H]2SC1)n1ccnc1N, calculated (gas phase, atoms numbered as in the SMILES, hydrogens last, ±0.1 kcal/mol)

conformer: shape, ΔE (kcal/mol)
1: C1-O2-C3-O4 -63°; O2-C3-O4-C5 -57°; C3-O4-C5-C6 141°; O2-C3-N17-C18 21°; N20-C21-N22-H46 5°, 0.00
2: C1-O2-C3-O4 61°; O2-C3-O4-C5 76°; C3-O4-C5-C6 90°; O2-C3-N17-C18 119°; N20-C21-N22-H46 -11°, 0.25
3: C1-O2-C3-O4 58°; O2-C3-O4-C5 96°; C3-O4-C5-C6 -54°; O2-C3-N17-C18 119°; N20-C21-N22-H46 -10°, 0.60
4: C1-O2-C3-O4 52°; O2-C3-O4-C5 76°; C3-O4-C5-C6 88°; O2-C3-N17-C18 -29°; N20-C21-N22-H46 17°; hydrogen bond N22-H···O4 2.15 Å, 1.88